Conformers, computed (gas phase, atoms numbered as in the SMILES, hydrogens last, from a machine-learned potential, ±0.1 kcal/mol)

**O=[N+]([O-])/C(=C\CCl)C1CC1**

| conformer | shape | energy above the lowest (kcal/mol) |
| --- | --- | --- |
| 1 | O1-N2-C4-C5 -156°; C4-C5-C6-Cl7 161°; N2-C4-C8-C9 82° | 0.00 |
| 2 | O1-N2-C4-C5 -13°; C4-C5-C6-Cl7 -162°; N2-C4-C8-C9 160° | 0.17 |
| 3 | O1-N2-C4-C5 -46°; C4-C5-C6-Cl7 118°; N2-C4-C8-C9 -151° | 0.56 |

18
O=[N+]([O-])/C(=C\CCl)C1CC1 conformer 1, 0.00 kcal/mol
O -0.392 0.265 2.651
N -0.476 0.872 1.594
O -1.010 1.966 1.456
C 0.116 0.233 0.410
C 0.503 0.988 -0.621
C 0.397 2.472 -0.774
Cl 1.526 3.029 -2.043
C 0.244 -1.232 0.520
C -0.958 -2.092 0.229
C 0.210 -2.082 -0.715
H 0.959 0.460 -1.447
H 0.645 3.004 0.136
H -0.601 2.769 -1.081
H 0.874 -1.568 1.330
H -1.113 -2.956 0.855
H -1.857 -1.589 -0.096
H 0.859 -2.943 -0.735
H 0.072 -1.595 -1.668

18
O=[N+]([O-])/C(=C\CCl)C1CC1 conformer 2, 0.17 kcal/mol
O 0.263 -2.750 0.030
N 0.072 -1.793 -0.712
O -0.261 -1.879 -1.884
C 0.272 -0.441 -0.167
C 0.388 -0.269 1.154
C 0.290 -1.286 2.245
Cl 0.008 -0.464 3.808
C 0.289 0.617 -1.192
C 0.045 2.050 -0.822
C -1.005 1.288 -1.575
H 0.568 0.746 1.480
H 1.209 -1.856 2.343
H -0.527 -1.982 2.095
H 0.975 0.436 -2.008
H -0.159 2.293 0.210
H 0.617 2.792 -1.355
H -1.886 0.990 -1.029
H -1.158 1.507 -2.620

18
O=[N+]([O-])/C(=C\CCl)C1CC1 conformer 3, 0.56 kcal/mol
O 0.129 1.957 -1.692
N 0.298 1.774 -0.495
O 0.793 2.581 0.278
C -0.104 0.480 0.088
C -1.287 -0.054 -0.212
C -2.331 0.477 -1.128
Cl -2.571 -0.676 -2.477
C 0.905 -0.069 1.013
C 1.035 -1.553 1.181
C 2.093 -0.795 0.431
H -1.525 -0.986 0.286
H -2.072 1.431 -1.568
H -3.286 0.544 -0.615
H 1.106 0.548 1.876
H 0.383 -2.191 0.603
H 1.269 -1.915 2.170
H 2.117 -0.917 -0.641
H 3.049 -0.636 0.902

**O=[N+]([O-])/C(=C\c1ccccc1)C1CC1**

| conformer | shape | energy above the lowest (kcal/mol) |
| --- | --- | --- |
| 1 | O1-N2-C4-C5 -68°; C4-C5-C6-C7 149°; N2-C4-C12-C13 -146° | 0.00 |
| 2 | O1-N2-C4-C5 -83°; C4-C5-C6-C7 -22°; N2-C4-C12-C13 151° | 0.38 |

**O=[N+]([O-])/C=C(/OC(F)(F)F)C1CC1**

| conformer | shape | energy above the lowest (kcal/mol) |
| --- | --- | --- |
| 1 | O1-N2-C4-C5 175°; C4-C5-O6-C7 -58°; C5-O6-C7-F8 -165°; C4-C5-C11-C12 -148° | 0.00 |
| 2 | O1-N2-C4-C5 -24°; C4-C5-O6-C7 -2°; C5-O6-C7-F8 -60°; C4-C5-C11-C12 -70° | 2.17 |
| 3 | O1-N2-C4-C5 -137°; C4-C5-O6-C7 -131°; C5-O6-C7-F8 -73°; C4-C5-C11-C12 32° | 3.54 |

19
O=[N+]([O-])/C=C(/OC(F)(F)F)C1CC1 conformer 1, 0.00 kcal/mol
O -2.849 -2.498 -0.842
N -2.238 -1.437 -0.866
O -2.639 -0.417 -1.413
C -0.968 -1.453 -0.183
C -0.099 -0.433 -0.159
O 1.090 -0.623 0.545
C 1.034 -0.949 1.859
F 2.237 -0.752 2.360
F 0.705 -2.223 2.060
F 0.160 -0.200 2.522
C -0.140 0.866 -0.823
C 1.167 1.506 -1.247
C 0.416 2.075 -0.096
H -0.787 -2.394 0.303
H -0.995 1.022 -1.454
H 1.144 2.029 -2.190
H 2.076 0.967 -1.033
H 0.818 1.917 0.892
H -0.131 2.995 -0.234

19
O=[N+]([O-])/C=C(/OC(F)(F)F)C1CC1 conformer 2, 2.17 kcal/mol
O -2.181 -1.615 -0.423
N -1.078 -2.137 -0.494
O -0.837 -3.198 -1.058
C 0.060 -1.502 0.130
C 0.090 -0.186 0.367
O 1.186 0.430 0.938
C 2.282 -0.276 1.321
F 1.995 -1.200 2.231
F 2.873 -0.883 0.296
F 3.127 0.585 1.844
C -0.971 0.801 0.075
C -1.282 1.157 -1.352
C -0.594 2.151 -0.463
H 0.861 -2.195 0.304
H -1.816 0.746 0.745
H -0.690 0.681 -2.118
H -2.321 1.305 -1.600
H -1.158 2.996 -0.102
H 0.453 2.343 -0.641

19
O=[N+]([O-])/C=C(/OC(F)(F)F)C1CC1 conformer 3, 3.54 kcal/mol
O 1.762 -1.590 2.591
N 1.891 -0.938 1.562
O 2.666 -1.194 0.654
C 1.061 0.245 1.463
C 0.411 0.586 0.350
O -0.131 1.869 0.423
C -1.427 2.078 0.091
F -1.646 2.003 -1.218
F -2.242 1.212 0.690
F -1.736 3.296 0.489
C 0.289 -0.147 -0.918
C 0.276 -1.647 -0.964
C -0.984 -0.899 -1.254
H 1.006 0.810 2.377
H 0.756 0.361 -1.751
H 0.320 -2.188 -0.032
H 0.815 -2.107 -1.776
H -1.330 -0.820 -2.272
H -1.759 -0.928 -0.505

**O=[N+]([O-])/C=C(\OC(F)(F)F)C1CC1**

| conformer | shape | energy above the lowest (kcal/mol) |
| --- | --- | --- |
| 1 | O1-N2-C4-C5 -147°; C4-C5-O6-C7 -127°; C5-O6-C7-F8 46°; C4-C5-C11-C12 18° | 0.00 |
| 2 | O1-N2-C4-C5 -143°; C4-C5-O6-C7 -135°; C5-O6-C7-F8 45°; C4-C5-C11-C12 -30° | 0.92 |

19
O=[N+]([O-])/C=C(\OC(F)(F)F)C1CC1 conformer 1, 0.00 kcal/mol
O 1.543 -3.408 -0.941
N 0.602 -2.626 -0.861
O -0.560 -2.888 -1.123
C 0.954 -1.282 -0.446
C 0.166 -0.499 0.291
O -0.985 -1.040 0.827
C -2.165 -0.414 0.593
F -2.304 -0.076 -0.684
F -2.302 0.697 1.318
F -3.126 -1.246 0.930
C 0.501 0.880 0.678
C 1.561 1.657 -0.049
C 0.123 2.019 -0.246
H 1.953 -1.005 -0.728
H 0.386 1.075 1.734
H 2.176 2.307 0.552
H 2.071 1.186 -0.875
H -0.259 2.915 0.217
H -0.332 1.750 -1.186

19
O=[N+]([O-])/C=C(\OC(F)(F)F)C1CC1 conformer 2, 0.92 kcal/mol
O 3.506 -0.242 1.355
N 2.574 -0.859 0.851
O 2.398 -2.063 0.928
C 1.647 -0.050 0.081
C 0.329 -0.245 0.055
O -0.202 -1.233 0.861
C -1.126 -2.068 0.329
F -0.771 -2.492 -0.881
F -2.323 -1.493 0.213
F -1.241 -3.099 1.136
C -0.602 0.620 -0.696
C -0.290 2.073 -0.910
C -1.370 1.676 0.053
H 2.121 0.780 -0.411
H -1.137 0.118 -1.491
H -0.581 2.499 -1.857
H 0.623 2.467 -0.493
H -1.156 1.781 1.106
H -2.400 1.829 -0.228